Calculated positions (Å) and forces (eV/Å, ±0.009), distorted molecules. Atoms in the order of the SMILES, hydrogens last

CC[C@H](CC=O)C(C)C:

Energy above the relaxed shape: 6.195 eV

atom x y z Fx Fy Fz
C1 -2.320 0.753 1.080 -0.077 -0.465 -1.165
C2 -0.746 1.113 0.955 -5.276 -4.313 1.710
C3 -0.034 -0.031 0.399 3.283 -5.777 3.459
C4 1.450 0.324 0.616 2.745 -6.462 -0.733
C5 2.238 -0.032 1.942 -7.311 3.045 3.034
O6 1.483 -0.275 2.999 4.176 -0.028 -4.183
C7 -0.270 -0.646 -0.964 -4.882 1.844 1.505
C8 0.248 -1.906 -1.436 5.357 0.918 3.984
C9 -0.187 0.416 -1.871 1.674 4.441 -8.321
H10 -2.447 -0.357 1.578 0.355 2.846 -1.404
H11 -2.981 1.500 1.684 1.335 -1.255 -1.255
H12 -2.632 0.741 -0.093 0.001 -0.175 3.005
H13 -0.384 1.469 1.848 1.034 -0.641 3.006
H14 -0.537 1.951 0.513 0.304 4.640 -4.051
H15 -0.227 -1.145 1.049 0.456 3.427 -0.782
H16 2.150 -0.481 -0.048 -1.694 1.522 0.925
H17 1.686 1.156 0.053 0.982 2.418 -0.246
H18 3.156 0.528 2.008 1.165 -0.886 0.357
H19 -1.363 -0.733 -0.966 -0.312 -0.965 0.523
H20 0.172 -2.633 -0.704 -0.528 -1.533 1.836
H21 -0.118 -2.312 -2.226 -2.971 -1.761 -5.213
H22 1.349 -1.960 -1.610 -0.397 0.712 -0.014
H23 -0.475 0.104 -3.104 0.499 0.700 3.471
H24 -0.597 1.505 -1.800 -0.097 -2.323 0.726
H25 0.877 0.652 -2.027 0.179 0.070 -0.175

Bond to hydrogen, length, relaxed length, force on H away from its neighbour:
C1–H10 1.223 1.091 -3.191
C1–H11 1.166 1.089 -2.211
C1–H12 1.214 1.089 -2.902
C2–H13 1.027 1.091 2.755
C2–H14 0.970 1.093 5.919
C3–H15 1.304 1.094 -3.385
C4–H16 1.257 1.096 -2.408
C4–H17 1.032 1.095 2.308
C5–H18 1.077 1.106 0.554
C7–H19 1.096 1.093 0.387
C8–H20 1.034 1.090 2.415
C8–H21 0.961 1.090 6.163
C8–H22 1.116 1.091 -0.424
C9–H23 1.304 1.091 -3.560
C9–H24 1.166 1.090 -2.092
C9–H25 1.101 1.091 0.213

CC(=O)NCOC(=O)CC(C)C:

Energy above the relaxed shape: 0.597 eV

atom x y z Fx Fy Fz
C1 0.046 2.928 -2.320 -0.012 0.016 0.017
C2 1.105 2.376 -1.401 0.014 -0.020 0.006
O3 2.176 1.972 -1.808 -0.007 -0.002 0.001
N4 0.772 2.358 -0.072 -0.003 0.002 0.021
C5 1.597 1.712 0.889 -0.030 0.018 -0.013
O6 1.267 0.319 1.051 0.045 0.046 -0.044
C7 0.061 0.101 1.605 -0.033 -0.099 0.183
O8 -0.674 0.995 1.954 -0.017 0.052 -0.013
C9 -0.250 -1.365 1.687 0.976 -0.019 -0.743
C10 -0.203 -2.010 0.247 -8.970 -0.783 4.087
C11 -0.680 -3.493 0.455 1.109 0.501 -0.480
C12 -1.329 -1.305 -0.590 1.271 -0.107 -0.220
H13 0.522 3.578 -3.048 0.000 0.010 -0.009
H14 -0.406 2.097 -2.858 -0.008 -0.009 -0.003
H15 -0.733 3.473 -1.791 0.016 -0.006 -0.009
H16 -0.164 2.592 0.210 0.018 -0.007 -0.003
H17 1.497 2.203 1.851 0.000 -0.003 -0.007
H18 2.619 1.716 0.532 0.014 -0.004 -0.007
H19 0.526 -1.852 2.280 -0.004 0.087 0.136
H20 -1.203 -1.468 2.205 -0.019 -0.172 -0.372
H21 0.666 -1.942 -0.156 5.519 0.441 -2.541
H22 -0.707 -3.987 -0.515 -0.025 -0.149 0.002
H23 0.043 -4.015 1.082 -0.042 -0.145 0.002
H24 -1.665 -3.601 0.914 0.098 0.414 -0.041
H25 -2.321 -1.315 -0.134 0.286 -0.201 0.253
H26 -1.397 -1.795 -1.560 -0.084 0.064 -0.095
H27 -1.048 -0.265 -0.760 -0.113 0.077 -0.109

Bond to hydrogen, length, relaxed length, force on H away from its neighbour:
C1–H13 1.086 1.086 0.012
C1–H14 1.088 1.088 0.012
C1–H15 1.088 1.088 -0.019
N4–H16 1.005 1.005 -0.019
C5–H17 1.085 1.085 -0.008
C5–H18 1.083 1.083 0.016
C9–H19 1.091 1.091 0.032
C9–H20 1.090 1.090 -0.144
C10–H21 0.960 1.092 6.092
C11–H22 1.089 1.089 0.066
C11–H23 1.090 1.090 0.043
C11–H24 1.092 1.092 -0.147
C12–H25 1.092 1.092 -0.152
C12–H26 1.089 1.089 0.061
C12–H27 1.091 1.091 0.061

C=CCC[C@](O)(S)C#N:

Energy above the relaxed shape: 0.382 eV

atom x y z Fx Fy Fz
C1 0.116 0.362 -3.125 6.403 -0.416 0.274
C2 0.727 -0.093 -2.033 0.209 0.008 -0.058
C3 0.015 -0.523 -0.789 0.005 0.001 0.004
C4 0.360 0.397 0.381 -0.010 -0.025 0.015
C5 -0.294 -0.036 1.690 0.008 0.030 -0.017
O6 -1.680 -0.071 1.473 -0.010 -0.006 0.009
S7 0.154 1.072 3.079 0.010 -0.024 0.006
C8 0.204 -1.369 2.098 -0.002 -0.016 0.004
N9 0.578 -2.417 2.414 0.003 0.008 -0.001
H10 -0.833 0.425 -3.166 -6.649 0.435 -0.301
H11 0.674 0.669 -3.997 0.096 -0.020 0.040
H12 1.811 -0.152 -2.018 -0.027 -0.007 0.039
H13 -1.061 -0.519 -0.953 -0.022 -0.003 0.007
H14 0.305 -1.546 -0.534 -0.007 0.009 -0.005
H15 1.438 0.437 0.536 -0.004 -0.001 -0.005
H16 0.015 1.410 0.171 0.000 0.009 0.000
H17 -2.115 -0.225 2.318 0.000 0.002 -0.003
H18 -0.285 2.171 2.454 -0.005 0.016 -0.007

Bond to hydrogen, length, relaxed length, force on H away from its neighbour:
C1–H10 0.952 1.082 6.670
C1–H11 1.080 1.080 0.012
C2–H12 1.086 1.086 -0.026
C3–H13 1.088 1.088 0.021
C3–H14 1.093 1.093 -0.011
C4–H15 1.090 1.090 -0.005
C4–H16 1.091 1.091 0.008
O6–H17 0.963 0.963 -0.003
S7–H18 1.338 1.338 0.018

CC(=O)OC/C=C\COS(=O)(=O)O:

Energy above the relaxed shape: 1.923 eV

atom x y z Fx Fy Fz
C1 1.947 2.540 -1.624 -1.012 -1.611 -8.728
C2 1.287 1.366 -1.167 -0.741 -0.689 2.458
O3 0.490 0.589 -1.649 0.476 0.530 -0.392
O4 1.665 1.358 0.108 -0.394 -1.323 1.318
C5 1.057 0.357 0.957 0.165 -0.072 0.096
C6 -0.295 0.820 1.403 -0.021 0.024 -0.005
C7 -1.395 0.111 1.663 0.028 0.040 -0.004
C8 -1.644 -1.359 1.567 -0.010 -0.021 -0.011
O9 -0.598 -2.057 0.874 0.016 -0.007 -0.015
S10 -0.923 -2.552 -0.594 0.040 -0.026 0.010
O11 -2.055 -3.397 -0.565 -0.020 -0.009 0.000
O12 0.329 -2.979 -1.094 -0.017 0.016 0.005
O13 -1.388 -1.244 -1.289 0.027 0.049 -0.008
H14 2.958 2.631 -1.590 2.634 0.374 1.281
H15 1.374 3.380 -1.785 -1.164 1.908 0.561
H16 1.931 2.219 -2.996 0.103 0.941 3.360
H17 1.055 -0.598 0.447 -0.003 -0.008 0.018
H18 1.735 0.302 1.806 -0.023 -0.039 0.037
H19 -0.346 1.890 1.578 -0.005 -0.014 0.003
H20 -2.255 0.658 2.033 -0.005 -0.002 0.002
H21 -2.598 -1.550 1.076 -0.009 0.004 0.002
H22 -1.692 -1.800 2.561 -0.003 -0.004 0.015
H23 -0.637 -0.612 -1.403 -0.059 -0.062 -0.003

Bond to hydrogen, length, relaxed length, force on H away from its neighbour:
C1–H14 1.016 1.086 2.698
C1–H15 1.029 1.088 2.117
C1–H16 1.409 1.084 -3.487
C5–H17 1.083 1.083 -0.001
C5–H18 1.088 1.088 0.017
C6–H19 1.085 1.085 -0.013
C7–H20 1.084 1.084 0.004
C8–H21 1.090 1.090 0.006
C8–H22 1.088 1.088 0.015
O13–H23 0.988 0.988 -0.084

O=C(/C=C/CCl)CBr:

Energy above the relaxed shape: 0.979 eV

atom x y z Fx Fy Fz
O1 -0.255 -1.685 -1.462 0.477 0.141 -0.434
C2 0.369 -0.690 -1.165 -1.168 0.699 2.103
C3 0.090 0.107 0.056 -0.554 -0.322 0.473
C4 -0.919 -0.222 0.865 -0.038 0.088 0.145
C5 -1.248 0.532 2.101 -0.014 0.001 0.001
Cl6 -2.905 1.205 1.986 -0.008 0.001 0.005
C7 1.448 -0.056 -1.903 1.703 -5.434 -5.475
Br8 3.161 -0.198 -1.119 0.478 0.247 0.691
H9 0.722 0.962 0.263 -0.012 -0.006 0.003
H10 -1.533 -1.081 0.620 0.010 0.008 -0.002
H11 -0.573 1.367 2.261 -0.004 -0.009 -0.003
H12 -1.245 -0.115 2.974 -0.004 0.002 0.007
H13 1.296 0.844 -2.374 -0.525 2.371 -0.246
H14 1.570 -0.838 -2.931 -0.341 2.214 2.732

Bond to hydrogen, length, relaxed length, force on H away from its neighbour:
C3–H9 1.083 1.083 -0.011
C4–H10 1.084 1.084 -0.012
C5–H11 1.086 1.086 -0.010
C5–H12 1.087 1.087 0.004
C7–H13 1.027 1.087 2.268
C7–H14 1.297 1.082 -3.531

C#Cc1nccc(C(=O)O)n1:

Energy above the relaxed shape: 0.418 eV

atom x y z Fx Fy Fz
C1 -1.211 -3.363 0.939 -0.042 -0.316 0.260
C2 -0.975 -2.193 0.783 -0.043 -0.710 -0.086
C3 -0.715 -0.828 0.540 0.968 1.123 -0.748
N4 -1.532 0.048 1.075 -0.803 1.537 0.438
C5 -1.331 1.390 0.871 3.947 -2.654 -2.539
C6 -0.193 1.799 0.092 -1.848 -3.831 1.250
C7 0.611 0.729 -0.443 -0.716 3.474 0.600
C8 1.821 1.082 -1.272 -0.451 0.003 -0.016
O9 2.133 2.203 -1.548 0.024 0.203 0.083
O10 2.463 0.009 -1.682 1.012 0.213 -0.606
N11 0.370 -0.516 -0.246 -0.881 -2.049 0.777
H12 -1.419 -4.386 1.163 0.038 0.186 -0.135
H13 -2.005 2.056 1.261 -1.485 1.332 0.980
H14 0.004 2.785 -0.082 0.676 2.275 -0.536
H15 2.004 -0.744 -1.317 -0.396 -0.784 0.279

Bond to hydrogen, length, relaxed length, force on H away from its neighbour:
C1–H12 1.068 1.062 -0.214
C5–H13 1.025 1.081 2.216
C6–H14 1.020 1.078 2.420
O10–H15 0.954 0.973 0.916